Calculated vibrations of O=C(CS)NCc1cccs1, C7H9NOS2 (isolated molecules, harmonic)

Vibrational wavenumbers, cm⁻¹: 26, 28, 56, 87, 154, 186, 230, 263, 328, 354, 430, 496, 530, 569, 599, 629, 664, 706, 719, 759, 767, 808, 857, 872, 875, 925, 1012, 1016, 1064, 1094, 1098, 1183, 1212, 1249, 1273, 1275, 1326, 1387, 1399, 1448, 1474, 1476, 1560, 1577, 1736, 2702, 3077, 3081, 3135, 3149, 3215, 3228, 3256, 3599
Zero-point energy: 94.7 kcal/mol
Entropy at 298.15 K (vibrations below 60 cm^-1 counted as 60): 449.4 J/(mol K)
Rotational constants (GHz): 1.463, 0.441, 0.400